Bonds broken and formed (computed, gas phase, 298.15 K, bond dissociation enthalpies in kJ/mol, machine-learned potential, ±2 kJ/mol)

CSCOC(=O)COP(=O)(O)O + chlorine, ClCl → hydrogen chloride, Cl + O=C(COP(=O)(O)O)OCSCCl; broken H-C in CSCOC(=O)COP(=O)(O)O 402.6, Cl-Cl in chlorine, ClCl 242.0; formed H-Cl in hydrogen chloride, Cl 431.1, C-Cl in O=C(COP(=O)(O)O)OCSCCl 311.5; ΔH 644.6 - 742.6 = -98.0 kJ/mol

CSCOC(=O)CSC + hydrogen, [H][H] → dimethyl sulfide, CSC + CSCOC=O; broken C-C in CSCOC(=O)CSC 359.2, H-H in hydrogen, [H][H] 435.4; formed C-H in dimethyl sulfide, CSC 391.1, C-H in CSCOC=O 410.8; ΔH 794.6 - 801.9 = -7.3 kJ/mol

CSCOC(=O)C[N+](=O)[O-] + chloromethane, CCl → COC(=O)C[N+](=O)[O-] + CSCCl; broken O-C in CSCOC(=O)C[N+](=O)[O-] 353.9, C-Cl in chloromethane, CCl 349.7; formed O-C in COC(=O)C[N+](=O)[O-] 382.1, C-Cl in CSCCl 318.0; ΔH 703.6 - 700.1 = 3.5 kJ/mol